Conformers (computed, gas phase, atoms numbered as in the SMILES, hydrogens last, ±0.4 kJ/mol)

Cc1ccc(CC(=O)C(C)(C)C)cc1

conformer: shape | ΔE (kJ/mol)
- 1: C4-C5-C6-C7 -51°; C5-C6-C7-O8 85°; C6-C7-C9-C10 169° | 0.0
- 2: C4-C5-C6-C7 -51°; C5-C6-C7-O8 85°; C6-C7-C9-C10 -73° | 0.0
- 3: C4-C5-C6-C7 -57°; C5-C6-C7-O8 100°; C6-C7-C9-C10 97° | 1.5
- 4: C4-C5-C6-C7 -88°; C5-C6-C7-O8 -22°; C6-C7-C9-C10 168° | 4.7

Cc1ccc(CC(=O)CCl)cc1

- 1: C4-C5-C6-C7 -70°; C5-C6-C7-O8 115°; C6-C7-C9-Cl10 -52° | 0.0
- 2: C4-C5-C6-C7 107°; C5-C6-C7-O8 114°; C6-C7-C9-Cl10 -54° | 0.1
- 3: C4-C5-C6-C7 -71°; C5-C6-C7-O8 116°; C6-C7-C9-Cl10 -50° | 0.1

Cc1ccc(CC(=O)N(C)C)cc1

- 1: C4-C5-C6-C7 138°; C5-C6-C7-O8 103°; C6-C7-N9-C10 174° | 0.0
- 2: C4-C5-C6-C7 131°; C5-C6-C7-O8 101°; C6-C7-N9-C10 173° | 0.1
- 3: C4-C5-C6-C7 137°; C5-C6-C7-O8 101°; C6-C7-N9-C10 -177° | 0.5
- 4: C4-C5-C6-C7 -40°; C5-C6-C7-O8 101°; C6-C7-N9-C10 -179° | 0.7
- 5: C4-C5-C6-C7 -88°; C5-C6-C7-O8 0°; C6-C7-N9-C10 175° | 8.9

Cc1ccc(CC(=O)S(C)(=O)=O)cc1

- 1: C4-C5-C6-C7 85°; C5-C6-C7-O8 -74°; C6-C7-S9-C10 -171° | 0.0
- 2: C4-C5-C6-C7 -85°; C5-C6-C7-O8 74°; C6-C7-S9-C10 172° | 0.0
- 3: C4-C5-C6-C7 -85°; C5-C6-C7-O8 -70°; C6-C7-S9-C10 -173° | 0.1
- 4: C4-C5-C6-C7 -96°; C5-C6-C7-O8 -74°; C6-C7-S9-C10 -172° | 0.2
- 5: C4-C5-C6-C7 -79°; C5-C6-C7-O8 78°; C6-C7-S9-C10 170° | 0.3

N#CC(=O)CCC(=O)O

- 1: C2-C3-C5-C6 173°; C3-C5-C6-C7 -69°; C5-C6-C7-O8 -9°; C6-C7-O9-H14 179° | 0.0
- 2: C2-C3-C5-C6 -180°; C3-C5-C6-C7 180°; C5-C6-C7-O8 0°; C6-C7-O9-H14 -180° | 3.7
- 3: C2-C3-C5-C6 -35°; C3-C5-C6-C7 -57°; C5-C6-C7-O8 14°; C6-C7-O9-H14 -177° | 4.9
- 4: C2-C3-C5-C6 178°; C3-C5-C6-C7 -62°; C5-C6-C7-O8 158°; C6-C7-O9-H14 -179° | 7.0

14
N#CC(=O)CCC(=O)O conformer 1, 0.0 kJ/mol
N -0.5072 -1.2190 -3.7296
C -0.5584 -0.6610 -2.7173
C -0.6317 0.0055 -1.3992
O -0.8993 1.1768 -1.3283
C -0.3842 -0.8960 -0.2213
C -0.3114 -0.1178 1.0749
C 0.9244 0.7400 1.1233
O 1.8258 0.6978 0.3283
O 0.9181 1.5585 2.1885
H -1.1932 -1.6298 -0.1994
H 0.5374 -1.4481 -0.4084
H -1.1802 0.5242 1.2065
H -0.2802 -0.7949 1.9283
H 1.7402 2.0637 2.1537

14
N#CC(=O)CCC(=O)O conformer 2, 3.7 kJ/mol
N 4.0301 -1.0439 0.1229
C 2.8860 -1.1474 -0.0157
C 1.4189 -1.2498 -0.1828
O 0.9237 -2.3024 -0.4957
C 0.6672 0.0236 0.0660
C -0.8251 -0.1535 -0.1156
C -1.5613 1.1313 0.1385
O -1.0548 2.1782 0.4457
O -2.8880 0.9765 -0.0211
H 0.9113 0.3721 1.0718
H 1.0653 0.7899 -0.6028
H -1.2191 -0.9159 0.5558
H -1.0652 -0.4954 -1.1221
H -3.2889 1.8367 0.1552

14
N#CC(=O)CCC(=O)O conformer 3, 4.9 kJ/mol
N 1.2640 -1.5068 2.1896
C 0.2486 -1.1182 1.7931
C -1.0386 -0.6608 1.2149
O -1.9753 -0.4413 1.9346
C -1.0849 -0.5965 -0.2920
C 0.2195 -0.1793 -0.9524
C 0.6795 1.1608 -0.4504
O 0.2396 1.7045 0.5296
O 1.6568 1.6795 -1.2085
H -1.3570 -1.5976 -0.6347
H -1.9008 0.0760 -0.5474
H 1.0190 -0.8939 -0.7464
H 0.1118 -0.1393 -2.0344
H 1.9178 2.5129 -0.7958

14
N#CC(=O)CCC(=O)O conformer 4, 7.0 kJ/mol
N -2.0982 3.2119 -0.2728
C -1.4426 2.3303 0.0908
C -0.6330 1.1697 0.5211
O 0.1730 1.2876 1.4073
C -0.9144 -0.1058 -0.2212
C -0.0195 -1.2420 0.2375
C 1.4544 -1.0165 0.0159
O 2.3280 -1.5768 0.6165
O 1.6961 -0.1375 -0.9811
H -1.9676 -0.3506 -0.0640
H -0.8026 0.0983 -1.2870
H -0.1483 -1.4483 1.2967
H -0.2818 -2.1510 -0.3050
H 2.6564 -0.0693 -1.0547

N#CC(=O)Cc1ccc([N+](=O)[O-])cc1

- 1: C2-C3-C5-C6 66°; C3-C5-C6-C7 -97°; C8-C9-N10-O11 1° | 0.0
- 2: C2-C3-C5-C6 180°; C3-C5-C6-C7 89°; C8-C9-N10-O11 180° | 1.9